Calculated interaction energies of N[C@@](O)(Br)CBr and c1cnc[nH]1, H···N (gas phase, molecules kept rigid in the shapes that they have in contact, zero with the same shapes far apart, ±0.004 eV):

{"distance_angstrom": 1.31, "interaction_energy_ev": -0.188}
{"distance_angstrom": 1.51, "interaction_energy_ev": -0.574}
{"distance_angstrom": 1.71, "interaction_energy_ev": -0.656}
{"distance_angstrom": 1.91, "interaction_energy_ev": -0.613}
{"distance_angstrom": 2.11, "interaction_energy_ev": -0.528}
{"distance_angstrom": 2.41, "interaction_energy_ev": -0.393}
{"distance_angstrom": 2.71, "interaction_energy_ev": -0.284}
{"distance_angstrom": 3.21, "interaction_energy_ev": -0.163}
{"distance_angstrom": 3.71, "interaction_energy_ev": -0.097}
{"distance_angstrom": 4.71, "interaction_energy_ev": -0.039}
{"distance_angstrom": 5.71, "interaction_energy_ev": -0.018}
{"distance_angstrom": 7.71, "interaction_energy_ev": -0.006}